## Computed bonds broken and formed (isolated molecules, 298.15 K, bond dissociation enthalpies in kcal/mol, from a machine-learned potential, ±0.5 kcal/mol)

Clc1ccnc(Cl)c1 + BrBr (bromine) -> Clc1cc(Cl)nc(Br)c1 + Br (hydrogen bromide); broken C-H in Clc1ccnc(Cl)c1 108.6, Br-Br in BrBr (bromine) 46.0; formed C-Br in Clc1cc(Cl)nc(Br)c1 77.3, H-Br in Br (hydrogen bromide) 87.2; ΔH 154.6 - 164.5 = -9.9 kcal/mol

Clc1ccncc1 + F (hydrogen fluoride) -> Fc1cc(Cl)ccn1 + [H][H] (hydrogen); broken C-H in Clc1ccncc1 107.6, F-H in F (hydrogen fluoride) 136.3; formed C-F in Fc1cc(Cl)ccn1 125.9, H-H in [H][H] (hydrogen) 104.1; ΔH 243.9 - 230.0 = 13.9 kcal/mol